Isomers, computed (isolated molecules, 298.15 K, ±0.008 eV)

C7H16N2:

isomer	ΔH relative to the lowest isomer listed (eV)
CN[C@@H]1CC[C@H]1N(C)C	0.000
CN[C@@H]1CC[C@@H]1N(C)C	0.083

C5H7FOS:

isomer	ΔH relative to the lowest isomer listed (eV)
CS/C=C\C(=O)CF	0.000
CS/C=C/C(=O)CF	0.024